# Electron affinities of radicals (computed, gas phase, 298.15 K, from a machine-learned potential, ±2 kJ/mol)

| radical | anion | electron affinity (kJ/mol) |
| --- | --- | --- |
| [CH2]C(=O)NCC#COC(C)=O | [CH2-]C(=O)NCC#COC(C)=O | 158 |
| CC(=O)c1ncc(C[NH])cn1 | CC(=O)c1ncc(C[NH-])cn1 | 161 |
| CC(=O)O[CH]C(=O)NCC=O | CC(=O)O[CH-]C(=O)NCC=O | 178 |
| [CH2]S(=O)CC(O)C(O)COC | [CH2-]S(=O)CC(O)C(O)COC | 192 |
| [CH2]C(=O)c1ncc(CN)cn1 | [CH2-]C(=O)c1ncc(CN)cn1 | 194 |
| CC(=O)OCC(=O)N[CH]C=O | CC(=O)OCC(=O)N[CH-]C=O | 203 |
| COCC(O)C(O)[CH]S(C)=O | COCC(O)C(O)[CH-]S(C)=O | 206 |
| [CH2]C(=O)OCC(=O)NCC=O | [CH2-]C(=O)OCC(=O)NCC=O | 243 |
| [CH2]C(=O)OC#CCNC(C)=O | [CH2-]C(=O)OC#CCNC(C)=O | 274 |
| COCC([O])C(O)CS(C)=O | COCC([O-])C(O)CS(C)=O | 289 |
| COCC(O)C([O])CS(C)=O | COCC(O)C([O-])CS(C)=O | 290 |
| CC(=O)[N]CC#COC(C)=O | CC(=O)[N-]CC#COC(C)=O | 305 |
| CC(=O)OCC(=O)[N]CC=O | CC(=O)OCC(=O)[N-]CC=O | 328 |